# Reaction thermochemistry (calculated, gas phase, 298.15 K, ±2 kJ/mol)

reaction	type	ΔH (kJ/mol)
CC(C#N)OO = CC(=O)C#N + O	loss of water from the hydroperoxide	-240.0
CC(C#N)OO + ClCl = CC(Cl)(C#N)OO + Cl	chlorination of a saturated carbon	-116.3
CC(C)(C)CCOO = CC(C)(C)CC=O + O	loss of water from the hydroperoxide	-248.2
CC(C)(C)CCOO + ClCl = CC(C)(C)CC(Cl)OO + Cl	chlorination of a saturated carbon	-143.9
CC(C=O)OO + O = CC(OO)C(O)O	hydration of the carbonyl group	-34.9
CC(C=O)OO + C = C=O + CC(C)OO	exchange of groups with methane	37.3
CC(CC#N)OO + C = CC#N + CC(C)OO	exchange of groups with methane	7.6
CC(CC#N)OO = CC(=O)CC#N + O	loss of water from the hydroperoxide	-246.9